Dissociation curves of C[O-] and S=C=S, O···S, calculated (gas phase, molecules kept rigid in the shapes that they have in contact, zero with the same shapes far apart, ±0.1 kcal/mol)

distance (Å): interaction energy (kcal/mol)
- 1.75: -14.5
- 1.95: -23.2
- 2.15: -25.3
- 2.35: -24.0
- 2.55: -21.1
- 2.85: -16.3
- 3.15: -12.2
- 3.65: -7.6
- 4.15: -4.8
- 5.15: -2.1
- 6.15: -1.0
- 8.15: -0.3